Reaction energies (computed, gas phase, 298.15 K, from a machine-learned potential, ±3 kJ/mol)

{"reaction": "OCC(CCCl)c1ccccc1 + ClCl ⇌ OCC(Cl)(CCCl)c1ccccc1 + Cl", "reaction_enthalpy_kj_per_mol": -124.9, "gibbs_energy_of_reaction_kj_per_mol": -120.9}
{"reaction": "OCC(CCCl)c1ccccc1 ⇌ O=CC(CCCl)c1ccccc1 + [H][H]", "reaction_enthalpy_kj_per_mol": 71.7, "gibbs_energy_of_reaction_kj_per_mol": 34.4}
{"reaction": "OCC(CCCl)c1ccccc1 + ClCl ⇌ OCC(CCCl)c1ccccc1Cl + Cl", "reaction_enthalpy_kj_per_mol": -117.5, "gibbs_energy_of_reaction_kj_per_mol": -113.9}
{"reaction": "OCC(CCCl)c1ccccc1 + O[N+](=O)[O-] ⇌ O=[N+]([O-])c1ccccc1C(CO)CCCl + O", "reaction_enthalpy_kj_per_mol": -111.8, "gibbs_energy_of_reaction_kj_per_mol": -104.5}